A distorted molecule, calculated positions (nm) and forces (kJ/mol/nm, ±9). Atoms in the order of the SMILES, hydrogens last

**C1=C(c2ccco2)[C@@H]([C@@H]2CO2)CC1**

Energy above the relaxed shape: 25.2 kJ/mol

Positions:
C1 -0.0959 -0.1731 0.0339
C2 -0.0518 -0.0463 0.0325
C3 -0.0091 0.0317 0.1460
C4 0.0297 0.1617 0.1591
C5 0.0580 0.1821 0.2977
C6 0.0343 0.0633 0.3583
O7 -0.0066 -0.0296 0.2680
C8 -0.0443 0.0071 -0.1092
C9 0.0977 0.0031 -0.1594
C10 0.1814 0.1223 -0.1679
O11 0.1191 0.0618 -0.2752
C12 -0.1337 -0.0920 -0.1861
C13 -0.1295 -0.2222 -0.1042
H14 -0.1038 -0.2336 0.1230
H15 0.0365 0.2340 0.0798
H16 0.0914 0.2725 0.3455
H17 0.0418 0.0296 0.4601
H18 -0.0808 0.1096 -0.1178
H19 0.1474 -0.0930 -0.1494
H20 0.2891 0.1133 -0.1630
H21 0.1403 0.2176 -0.1369
H22 -0.2357 -0.0537 -0.1873
H23 -0.1011 -0.1041 -0.2893
H24 -0.0525 -0.2908 -0.1404
H25 -0.2240 -0.2763 -0.1076

Forces:
C1 -1 22 5
C2 -64 -7 -62
C3 -10 -28 15
C4 8 50 -34
C5 14 16 33
C6 4 -19 26
O7 -3 -10 5
C8 -70 -139 375
C9 -638 -1651 3005
C10 632 572 1325
O11 110 1353 -4828
C12 42 6 -29
C13 -9 29 19
H14 7 -16 10
H15 0 -12 10
H16 -6 -8 -8
H17 -6 10 -21
H18 3 33 -15
H19 16 -161 295
H20 -2 -21 -63
H21 -21 -1 -47
H22 2 -2 -10
H23 -18 -10 5
H24 7 -3 -5
H25 1 -3 -4